## Conformers, computed (gas phase, atoms numbered as in the SMILES, hydrogens last, ±0.1 kcal/mol)

### C#C/C(Cc1ccc(N)cc1)=N\C

| conformer | shape | relative energy (kcal/mol) |
| --- | --- | --- |
| 1 | C2-C3-C4-C5 68°; C3-C4-C5-C6 -107°; C7-C8-N9-H19 -155° | 0.00 |
| 2 | C2-C3-C4-C5 -69°; C3-C4-C5-C6 109°; C7-C8-N9-H19 -27° | 0.01 |

### C#CC/C(=N/C)C(C)(C)C

| conformer | shape | relative energy (kcal/mol) |
| --- | --- | --- |
| 1 | C2-C3-C4-N5 -109°; C3-C4-C7-C8 16° | 0.00 |
| 2 | C2-C3-C4-N5 0°; C3-C4-C7-C8 -102° | 2.36 |

### C#CC/C(=N\C)C(C)(C)C

| conformer | shape | relative energy (kcal/mol) |
| --- | --- | --- |
| 1 | C2-C3-C4-N5 -79°; C3-C4-C7-C8 -173° | 0.00 |
| 2 | C2-C3-C4-N5 -98°; C3-C4-C7-C8 23° | 1.64 |